Bond dissociation enthalpy by substituent, calculated (gas phase, 298.15 K, machine-learned potential, ±0.5 kcal/mol)

substituent: molecule | product | bond dissociation enthalpy (kcal/mol)
methylsulfonyl: C#CCC(N)CS(C)(=O)=O | C#C[CH2] + CS(=O)(=O)C[CH]N | 69.1
methylthio: C#CCC(N)CSC | C#C[CH2] + CSC[CH]N | 71.0
acetyl: C#CCC(N)CC(C)=O | C#C[CH2] + CC(=O)C[CH]N | 72.7
methoxy: C#CCC(N)COC | C#C[CH2] + COC[CH]N | 72.8
H: C#CCC(C)N | C#C[CH2] + C[CH]N | 73.0
aminomethyl: C#CCC(N)CCN | C#C[CH2] + N[CH]CCN | 73.0
ethyl: C#CCC(N)CCC | C#C[CH2] + CCC[CH]N | 73.2
hydroxymethyl: C#CCC(N)CCO | C#C[CH2] + N[CH]CCO | 73.9